Reaction thermochemistry (calculated, gas phase, 298.15 K, machine-learned potential, ±0.8 kcal/mol)

reaction: reaction enthalpy (kcal/mol) | Gibbs energy of reaction (kcal/mol)
- CS(=O)(=O)c1c(S)cccc1-c1ccccc1 + ClCl = CS(=O)(=O)c1c(S)cccc1-c1ccc(Cl)cc1 + Cl: -29.5 | -28.8
- CS(=O)(=O)c1c(S)cccc1-c1ccccc1 + ClCl = CS(=O)(=O)c1c(S)ccc(Cl)c1-c1ccccc1 + Cl: -27.1 | -26.6
- OCC1C=CC(O)C=C1 = C=C1C=CC(O)C=C1 + O: -0.3 | -11.8
- OCC1C=CC(O)C=C1 + [H][H] = OCC1C=CC(O)CC1: -27.0 | -18.7
- N#CC(N)(CC(=O)O)CC1CCC1 + C = CC#N + NC(CC(=O)O)CC1CCC1: 1.3 | -0.7
- N#CC(N)(CC(=O)O)CC1CCC1 + ClCl = N#CC(N)(CC(=O)O)C(Cl)C1CCC1 + Cl: -29.0 | -28.1